# Computed conformers of CC/C(O)=C\C(=O)CF (isolated molecules, atoms numbered as in the SMILES, hydrogens last, ±0.1 kcal/mol)

conformer: shape | relative energy (kcal/mol)
- 1: C1-C2-C3-O4 -91°; C2-C3-O4-H15 177°; C3-C5-C6-O7 -6°; C5-C6-C8-F9 3° | 0.00
- 2: C1-C2-C3-O4 90°; C2-C3-O4-H15 4°; C3-C5-C6-O7 7°; C5-C6-C8-F9 2° | 1.35
- 3: C1-C2-C3-O4 90°; C2-C3-O4-H15 -177°; C3-C5-C6-O7 7°; C5-C6-C8-F9 -179° | 2.46
- 4: C1-C2-C3-O4 -90°; C2-C3-O4-H15 -4°; C3-C5-C6-O7 -7°; C5-C6-C8-F9 179° | 3.07